Bonds broken and formed (computed, gas phase, 298.15 K, bond dissociation enthalpies in kJ/mol, from a machine-learned potential, ±1.9 kJ/mol)

CC1CCC(F)CC1 + [H][H] → F + CC1CCCCC1; broken F-C in CC1CCC(F)CC1 483, H-H in [H][H] 435; formed F-H in F 570, C-H in CC1CCCCC1 414; ΔH 918 - 984 = -66 kJ/mol